**Computed isomers (isolated molecules, 298.15 K)**

**C13H11NO2 (±0.03 eV)**

| isomer | ΔH relative to the lowest isomer listed (eV) |
| --- | --- |
| O=C(O)c1ccc(Cc2ccccc2)nc1 | 0.000 |
| O=C(O)c1ccnc(Cc2ccccc2)c1 | 0.045 |
| CC(=O)Oc1cc(-c2ccccc2)ccn1 | 0.252 |
| CC(=O)Oc1ccc(-c2ccccc2)cn1 | 0.288 |
| COC(=O)c1ccc(-c2ccccc2)nc1 | 0.367 |
| COC(=O)c1ccnc(-c2ccccc2)c1 | 0.403 |
| CC(=O)Oc1ccc(-c2ccccc2)nc1 | 0.423 |
| COC(=O)c1cc(-c2ccccc2)ccn1 | 0.495 |

**C9H10O4 (±0.01 eV)**

| isomer | ΔH relative to the lowest isomer listed (eV) |
| --- | --- |
| CC#CCOC(=O)/C=C/OC(C)=O | 0.000 |
| CC#CCOC(=O)/C=C\OC(C)=O | 0.095 |